Reaction enthalpies from bond strengths, calculated (gas phase, 298.15 K, bond dissociation enthalpies in kcal/mol, from a machine-learned potential, ±0.5 kcal/mol):

NC(=O)COC(=O)C(O)Br + C (methane) -> CC(=O)C(O)Br + NC(=O)CO; broken C-O in NC(=O)COC(=O)C(O)Br 101.0, C-H in C (methane) 104.7; formed C-C in CC(=O)C(O)Br 89.9, O-H in NC(=O)CO 105.7; ΔH 205.7 - 195.6 = 10.1 kcal/mol

CCc1ncno1 + ClCl (chlorine) -> Cl (hydrogen chloride) + ClCCc1ncno1; broken H-C in CCc1ncno1 102.8, Cl-Cl in ClCl (chlorine) 57.8; formed H-Cl in Cl (hydrogen chloride) 103.0, C-Cl in ClCCc1ncno1 85.0; ΔH 160.6 - 188.0 = -27.4 kcal/mol

CCc1coc(C(C)(C)C)n1 + ClCl (chlorine) -> CCc1coc(Cl)n1 + CC(C)(C)Cl; broken C-C in CCc1coc(C(C)(C)C)n1 109.6, Cl-Cl in ClCl (chlorine) 57.8; formed C-Cl in CCc1coc(Cl)n1 99.4, C-Cl in CC(C)(C)Cl 85.4; ΔH 167.4 - 184.8 = -17.4 kcal/mol